Geometry (calculated, gas phase, Å, at the energy minimum)

**C=C[C@@H](N/C=C/COC)c1ccc(OC)cc1, C14H19NO2**

36
C14H19NO2
C 1.20 -1.01 -1.99
H -2.05 3.57 1.96
H -0.91 3.06 -2.19
H 0.42 -2.72 -1.29
C -1.85 0.91 1.71
O -2.90 1.68 2.09
C 1.72 0.21 -1.80
C -0.41 2.11 -2.39
H 1.34 0.81 -3.81
C -2.59 2.94 2.66
C 1.26 -1.77 0.34
H -0.60 1.42 -1.56
H 1.20 -2.90 2.21
C -1.17 -1.17 0.71
H 1.34 -5.13 1.30
N 1.15 -2.05 -1.08
C -2.17 -0.32 1.13
H -0.23 2.21 2.31
C 0.18 -0.83 0.84
H 0.80 -1.27 -2.97
O 0.96 2.40 -2.53
C 0.48 0.39 1.43
H 2.12 0.51 -0.84
H -3.22 -0.58 1.02
H 1.44 -4.46 -0.42
C 1.27 -3.04 1.14
C -0.51 1.26 1.87
H 2.73 1.63 -3.06
H 2.22 -1.27 0.49
H -2.01 2.83 3.57
H -0.82 1.68 -3.31
C 1.72 1.24 -2.88
H -1.44 -2.12 0.26
C 1.35 -4.27 0.64
H 1.52 0.68 1.54
H -3.55 3.40 2.90

Rotational constants (GHz): 0.487, 0.366, 0.233

**C=C[C@@H](N/C=C\COC)c1ccc(OC)cc1, C14H19NO2**

36
C14H19NO2
H 2.52 1.63 0.62
H -4.97 3.06 0.59
H 2.19 -0.50 0.05
C 4.79 -2.12 0.83
C 1.18 -2.70 0.89
C -1.72 0.20 -1.87
H -6.47 2.13 0.39
H 0.80 -0.18 -2.00
C 0.58 -1.64 0.33
C -3.55 1.15 -0.62
H 2.76 3.10 -0.46
C -2.66 1.58 0.35
H 4.91 -1.65 1.81
H -3.00 2.12 1.22
H 5.37 -1.58 0.09
O 3.45 -2.09 0.41
H 1.19 2.22 -2.07
O -4.90 1.35 -0.58
H -3.79 0.12 -2.48
H -0.60 1.66 0.96
H 0.57 -3.57 1.09
C 0.67 0.36 -1.05
C -5.40 2.06 0.54
N 1.18 -0.42 0.07
H 5.16 -3.15 0.89
H -5.19 1.53 1.47
C 1.42 1.66 -1.18
C -1.30 1.32 0.20
C 2.28 2.15 -0.29
H 2.73 -2.28 2.32
H -0.47 -1.70 0.07
C 2.60 -2.76 1.34
H -1.37 -0.35 -2.73
C -0.81 0.63 -0.90
H 2.92 -3.80 1.44
C -3.08 0.45 -1.74

Rotational constants (GHz): 0.982, 0.197, 0.181

**C=C[C@@H](N/C=C/COC)c1cccs1, C11H15NOS**

29
C11H15NOS
H -0.28 3.49 -3.15
H -1.50 1.36 -4.07
C -1.91 -1.53 3.64
H 0.51 0.78 2.43
C -2.12 0.32 2.22
H -1.03 -1.92 3.13
H -1.33 -0.49 0.33
H 2.16 0.55 0.86
H 0.52 -1.40 -0.57
C 1.18 -0.53 -0.63
H 2.64 0.02 -2.95
H -2.49 -2.36 4.05
C 0.52 0.45 -1.56
O -2.75 -0.82 2.77
C 2.53 -1.01 -1.12
H 3.02 -1.70 -0.44
H -0.77 -0.80 -2.75
N 1.35 -0.04 0.73
H -1.57 -0.90 4.47
C 0.25 0.28 1.50
H 4.07 -1.06 -2.53
C 3.11 -0.66 -2.26
C -1.03 -0.00 1.25
C -0.78 1.35 -3.26
H -2.92 0.88 1.73
C -0.16 2.48 -2.80
H -1.72 0.95 3.03
S 0.90 2.13 -1.50
C -0.39 0.19 -2.55

Rotational constants (GHz): 0.941, 0.346, 0.292

**C=C[C@@H](N/C=C/Cc1ccccc1)C(=C)C, C15H19N**

35
C15H19N
C -0.93 1.95 0.18
C 1.78 -2.06 -0.50
H 5.04 -1.89 -1.46
C 3.36 -1.81 -2.80
C -1.30 -1.06 0.91
C -3.18 2.72 2.79
C 3.17 -2.04 -0.41
H -3.06 -0.25 1.42
H 0.53 -0.02 1.03
H -1.77 -2.03 0.79
C -2.94 2.17 1.60
C 3.96 -1.91 -1.55
C -1.74 1.32 1.31
H -2.51 2.57 3.63
C 0.09 2.76 0.46
H 3.64 -2.11 0.56
C 0.04 -0.98 0.93
H 0.39 2.94 1.48
H -4.06 3.34 2.96
C -1.37 1.65 -1.22
H 1.58 -2.31 1.60
H -3.63 2.33 0.78
H 0.30 -3.08 0.67
H 0.11 -1.96 -1.84
C 0.92 -2.18 0.74
H 0.65 3.25 -0.32
H 1.50 -1.76 -3.87
C 1.19 -1.96 -1.76
H -1.23 0.59 -1.43
H -0.80 2.23 -1.93
H 3.97 -1.72 -3.69
H -1.10 1.30 2.21
C 1.98 -1.84 -2.90
N -2.20 -0.01 0.96
H -2.43 1.86 -1.35

Rotational constants (GHz): 1.113, 0.242, 0.228

**C=C[C@@H](N/C=C\Cc1ccccc1)C(=C)C, C15H19N**

35
C15H19N
C 2.62 -1.51 0.10
H 2.12 -0.52 -3.59
C 3.57 -0.71 -0.53
H -4.42 2.31 0.25
H -3.60 1.78 2.44
C 3.39 -0.35 -1.86
C -3.45 2.04 -0.15
C 1.49 -1.96 -0.58
H 1.57 3.03 1.49
C -0.97 -2.38 -0.08
H 0.44 -1.91 -2.45
C -2.47 1.61 0.64
H -1.21 1.33 -1.05
C -0.12 2.35 0.44
C 0.91 2.19 1.27
H -3.32 2.13 -1.22
H 1.14 1.25 1.74
H 0.56 -3.84 -0.23
C 1.32 -1.59 -1.91
H 4.44 -0.37 0.01
C -1.11 1.28 0.05
N -0.65 -0.03 0.48
H -2.47 -0.90 -0.05
H 2.76 -1.78 1.14
H -2.50 0.39 2.40
H 4.12 0.27 -2.36
H -1.85 2.00 2.65
H -1.71 -3.13 -0.33
H -0.32 3.32 0.01
H 0.70 -2.84 1.19
H 0.34 -0.16 0.32
C -1.42 -1.12 0.09
C -2.62 1.44 2.12
C 2.27 -0.80 -2.55
C 0.45 -2.82 0.12

Rotational constants (GHz): 0.848, 0.341, 0.295

**C=C[C@@H](N/C=C/Cc1ccccc1)C(=O)O, C13H15NO2**

31
C13H15NO2
H 3.05 -0.02 0.68
H -0.52 2.69 0.76
H -1.92 1.75 1.21
C -0.16 0.59 0.90
C -1.19 2.38 -3.20
C -0.78 2.41 -1.87
H 0.36 -1.67 2.27
O 1.70 -3.80 2.92
C 1.27 -1.84 1.66
H 0.21 0.57 1.92
C 3.20 -0.26 1.72
H 0.13 2.93 -1.59
O 1.48 -4.05 0.70
H 2.56 -1.38 3.38
H -2.67 1.69 -4.59
C -2.35 1.71 -3.55
H -4.00 0.53 -2.85
H -3.26 0.58 -0.49
C 2.42 -1.14 2.34
C -2.68 1.09 -1.25
H 1.83 -4.75 2.84
N 1.04 -1.44 0.30
H 0.96 -2.22 -0.33
H -0.60 2.89 -3.95
H -0.13 -0.32 -0.99
C 0.20 -0.36 0.03
C -1.05 1.76 0.55
C -1.52 1.76 -0.88
H 4.01 0.22 2.25
C -3.10 1.06 -2.58
C 1.49 -3.34 1.67

Rotational constants (GHz): 1.139, 0.219, 0.204